**Computed bond lengths and angles (isolated molecules, atoms numbered as in the SMILES, hydrogens last)**

O=C(O)C/C(O)=C\C(=O)CC1CC1

bond	length (Å)
O1=C2	1.213
C2-O3	1.335
C2-C4	1.500
C4-C5	1.509
C5-O6	1.339
C5=C7	1.350
C7-C8	1.460
C8=O9	1.224
C8-C10	1.518
C10-C11	1.499
C11-C12	1.499
C12-C13	1.506
C13-C11	1.501
O3-H14	0.966
C4-H15	1.089
C4-H16	1.091
O6-H17	0.975
C7-H18	1.081
C10-H19	1.095
C10-H20	1.094
C11-H21	1.080
C12-H22	1.081
C12-H23	1.079
C13-H24	1.079
C13-H25	1.080

angle	value (degrees)
O1-C2-O3	121.8
O1-C2-C4	127.0
O3-C2-C4	111.2
C2-C4-C5	116.8
C4-C5-O6	118.9
C4-C5-C7	122.7
O6-C5-C7	118.5
C5-C7-C8	124.6
C7-C8-O9	123.9
C7-C8-C10	115.1
O9-C8-C10	121.0
C8-C10-C11	113.5
C10-C11-C12	118.9
C10-C11-C13	118.9

O=C(O)C/C(O)=C/C(=O)CCCO

bond	length (Å)
O1=C2	1.199
C2-O3	1.348
C2-C4	1.511
C4-C5	1.492
C5-O6	1.325
C5=C7	1.356
C7-C8	1.449
C8=O9	1.238
C8-C10	1.508
C10-C11	1.519
C11-C12	1.514
C12-O13	1.426
O3-H14	0.966
C4-H15	1.089
C4-H16	1.089
O6-H17	0.992
C7-H18	1.079
C10-H19	1.094
C10-H20	1.091
C11-H21	1.090
C11-H22	1.090
C12-H23	1.093
C12-H24	1.092
O13-H25	0.958

angle	value (degrees)
O1-C2-O3	123.3
O1-C2-C4	125.9
O3-C2-C4	110.8
C2-C4-C5	111.6
C4-C5-O6	112.9
C4-C5-C7	123.8
O6-C5-C7	123.2
C5-C7-C8	120.6
C7-C8-O9	121.4
C7-C8-C10	117.6
O9-C8-C10	121.0
C8-C10-C11	114.1
C10-C11-C12	112.8
C11-C12-O13	107.6